# Calculated bond dissociation enthalpy by substituent (gas phase, 298.15 K, machine-learned potential, ±2 kJ/mol)

{"substituent": "cyclopropyl", "molecule": "Cc1ccc(C(=C=O)CC2CC2)cc1", "product": "Cc1ccc(C(=C=O)[CH]C2CC2)cc1 + [H]", "bond_dissociation_enthalpy_kj_per_mol": 370.6}
{"substituent": "H", "molecule": "CC(=C=O)c1ccc(C)cc1", "product": "[CH2]C(=C=O)c1ccc(C)cc1 + [H]", "bond_dissociation_enthalpy_kj_per_mol": 381.7}
{"substituent": "fluoromethyl", "molecule": "Cc1ccc(C(=C=O)CCF)cc1", "product": "Cc1ccc(C(=C=O)[CH]CF)cc1 + [H]", "bond_dissociation_enthalpy_kj_per_mol": 373.6}
{"substituent": "methylsulfinyl", "molecule": "Cc1ccc(C(=C=O)CS(C)=O)cc1", "product": "Cc1ccc(C(=C=O)[CH]S(C)=O)cc1 + [H]", "bond_dissociation_enthalpy_kj_per_mol": 382.3}
{"substituent": "propynyl", "molecule": "CC#CCC(=C=O)c1ccc(C)cc1", "product": "CC#C[CH]C(=C=O)c1ccc(C)cc1 + [H]", "bond_dissociation_enthalpy_kj_per_mol": 337.0}
{"substituent": "4-pyridyl", "molecule": "Cc1ccc(C(=C=O)Cc2ccncc2)cc1", "product": "Cc1ccc(C(=C=O)[CH]c2ccncc2)cc1 + [H]", "bond_dissociation_enthalpy_kj_per_mol": 342.4}
{"substituent": "chloro", "molecule": "Cc1ccc(C(=C=O)CCl)cc1", "product": "Cc1ccc(C(=C=O)[CH]Cl)cc1 + [H]", "bond_dissociation_enthalpy_kj_per_mol": 381.7}